# Calculated electron affinities of radicals (gas phase, 298.15 K, from a machine-learned potential, ±0.5 kcal/mol)

radical: anion | electron affinity (kcal/mol)
[NH]Cc1cocc1F: [NH-]Cc1cocc1F | 25.5